**Electron affinities of radicals, computed (gas phase, 298.15 K, ±0.5 kcal/mol)**

radical                      anion                         electron affinity (kcal/mol)
NC(=O)[CH]C(N)Cc1ccccc1      NC(=O)[CH-]C(N)Cc1ccccc1      41.9
NC(=O)[CH]C(N)C[N+](=O)[O-]  NC(=O)[CH-]C(N)C[N+](=O)[O-]  51.7
[NH]C(CC(N)=O)C[N+](=O)[O-]  [NH-]C(CC(N)=O)C[N+](=O)[O-]  55.0
[NH]C(=O)CC(N)Cc1ccccc1      [NH-]C(=O)CC(N)Cc1ccccc1      74.0
[NH]C(=O)CC(N)C[N+](=O)[O-]  [NH-]C(=O)CC(N)C[N+](=O)[O-]  78.0